**Computed conformers of O=C(COC(F)(F)F)/N=C/OC(F)(F)F (gas phase, atoms numbered as in the SMILES, hydrogens last, ±0.1 kcal/mol)**

{"conformer": "1", "shape": "O1-C2-C3-O4 -5°; C2-C3-O4-C5 -94°; C3-O4-C5-F6 172°; O1-C2-N9-C10 34°; N9-C10-O11-C12 1°", "energy_above_the_lowest_kcal_per_mol": 0.00}
{"conformer": "2", "shape": "O1-C2-C3-O4 -6°; C2-C3-O4-C5 176°; C3-O4-C5-F6 59°; O1-C2-N9-C10 30°; N9-C10-O11-C12 1°", "energy_above_the_lowest_kcal_per_mol": 0.29}
{"conformer": "3", "shape": "O1-C2-C3-O4 -4°; C2-C3-O4-C5 -94°; C3-O4-C5-F6 -68°; O1-C2-N9-C10 36°; N9-C10-O11-C12 -177°", "energy_above_the_lowest_kcal_per_mol": 0.67}
{"conformer": "4", "shape": "O1-C2-C3-O4 -5°; C2-C3-O4-C5 98°; C3-O4-C5-F6 -173°; O1-C2-N9-C10 32°; N9-C10-O11-C12 -178°", "energy_above_the_lowest_kcal_per_mol": 0.95}
{"conformer": "5", "shape": "O1-C2-C3-O4 0°; C2-C3-O4-C5 -180°; C3-O4-C5-F6 60°; O1-C2-N9-C10 -1°; N9-C10-O11-C12 180°", "energy_above_the_lowest_kcal_per_mol": 1.28}